**Conformers of C1C[C@@H](CN[C@H]2OC[C@@H]3CSCC[C@@H]32)[C@@H]2COCN[C@H]2C1 (calculated, gas phase, atoms numbered as in the SMILES, hydrogens last, machine-learned potential, ±0.1 kcal/mol)**

conformer: shape, ΔE (kcal/mol)
- 1: C2-C3-C4-N5 -54°; C3-C4-N5-C6 -66°; C4-N5-C6-O7 67°, 0.00
- 2: C2-C3-C4-N5 -158°; C3-C4-N5-C6 -164°; C4-N5-C6-O7 -48°, 0.26
- 3: C2-C3-C4-N5 -61°; C3-C4-N5-C6 180°; C4-N5-C6-O7 161°, 1.62
- 4: C2-C3-C4-N5 60°; C3-C4-N5-C6 101°; C4-N5-C6-O7 53°, 1.91
- 5: C2-C3-C4-N5 -169°; C3-C4-N5-C6 168°; C4-N5-C6-O7 157°, 3.12